Computed proton affinities (gas phase, 298.15 K, ±2 kJ/mol):

**CC(C)C1CCCC1N(C)C**

{"ion_formed": "CC(C)C1CCCC1[NH+](C)C", "atom": "N", "proton_affinity_kj_per_mol": 982}

**CC(C)C1CCCC1OP(=O)(O)O**

{"ion_formed": "CC(C)C1CCCC1OP(O)(O)=[OH+]", "atom": "O", "proton_affinity_kj_per_mol": 877}
{"ion_formed": "CC(C)C1CCCC1[OH+]P(=O)(O)O", "atom": "O", "proton_affinity_kj_per_mol": 780}
{"ion_formed": "CC(C)C1CCCC1OP(=O)(O)[OH2+]", "atom": "O", "proton_affinity_kj_per_mol": 741}